Electron affinities of radicals (calculated, isolated molecules, 298.15 K, ±2 kJ/mol)

| radical | anion | electron affinity (kJ/mol) |
| --- | --- | --- |
| [C]#Cc1cccc(C(=O)OCC=C)c1 | [C-]#Cc1cccc(C(=O)OCC=C)c1 | 328 |
| CS[CH]S(=O)(=O)NCC(N)=O | CS[CH-]S(=O)(=O)NCC(N)=O | 257 |
| CSCS(=O)(=O)[N]CC(N)=O | CSCS(=O)(=O)[N-]CC(N)=O | 345 |
| CSCS(=O)(=O)N[CH]C(N)=O | CSCS(=O)(=O)N[CH-]C(N)=O | 202 |
| CSCS(=O)(=O)NCC([NH])=O | CSCS(=O)(=O)NCC([NH-])=O | 347 |
| COC[C]([SiH3])C#N | COC[C-]([SiH3])C#N | 227 |
| CC(C)(C)c1nc2ccc(C([O])=O)cc2[nH]1 | CC(C)(C)c1nc2ccc(C(=O)[O-])cc2[nH]1 | 342 |
| CC(C)(C)C1=Nc2ccc(C(=O)O)cc2[N]1 | CC(C)(C)c1nc2ccc(C(=O)O)cc2[n-]1 | 339 |
| C[N]S(=O)(=O)CC(=O)O | C[N-]S(=O)(=O)CC(=O)O | 358 |
| CNS(=O)(=O)[CH]C(=O)O | CNS(=O)(=O)[CH-]C(=O)O | 320 |
| CNS(=O)(=O)CC([O])=O | CNS(=O)(=O)CC(=O)[O-] | 427 |
| [C]#CC1CCCC1C(F)(F)F | [C-]#CC1CCCC1C(F)(F)F | 310 |